Proton affinities (calculated, isolated molecules, 298.15 K, ±0.5 kcal/mol)

**N=C(CC(=O)O)Cc1cccs1**

ion formed: atom; proton affinity (kcal/mol)
[NH2+]=C(CC(=O)O)Cc1cccs1: N; 230.2

**N#CC1CCN(N)CC1**

N#CC1CC[NH+](N)CC1: N; 218.8
N#CC1CCN([NH3+])CC1: N; 209.5
[NH+]#CC1CCN(N)CC1: N; 193.1

**C=Cc1coc(C(F)(F)F)n1**

C=Cc1coc(C(F)(F)F)[nH+]1: N; 202.2

**CNC(=O)NCN**

CNC(=[OH+])NCN: O; 226.8
CNC(=O)NC[NH3+]: N; 225.8

**OB(O)C(Br)COC(F)(F)F**

OB([OH2+])C(Br)COC(F)(F)F: O; 181.7
OB(O)C(Br)C[OH+]C(F)(F)F: O; 179.7

**CSC1=NCCO1**

CSC1=[NH+]CCO1: N; 225.9
C[SH+]C1=NCCO1: S; 187.9
CSC1=NCC[OH+]1: O; 182.8

**C=CN1CCNCC1**

C=CN1CC[NH2+]CC1: N; 223.4
C=C[NH+]1CCNCC1: N; 223.3

**CCCC=CS**

CCCC=C[SH2+]: S; 190.5

**CP(C)C=CC#N**

C[PH+](C)C=CC#N: P; 217.7
CP(C)C=CC#[NH+]: N; 197.9

**CCc1cc(O)cc(C(=O)OC)c1**

CCc1cc(O)cc(C(=[OH+])OC)c1: O; 204.9
CCc1cc([OH2+])cc(C(=O)OC)c1: O; 179.0

**CC(=O)NC(C)CCC(C)(C)C**

CC(=[OH+])NC(C)CCC(C)(C)C: O; 218.6